## Enthalpies of isomers of C8H8F3NO (computed, isolated molecules, 298.15 K, from a machine-learned potential, ±0.02 eV)

| isomer | relative enthalpy (eV) |
| --- | --- |
| Cc1nc(OCC(F)F)ccc1F | 0.619 |
| OCCc1ccnc(C(F)(F)F)c1 | 0.255 |
| CNc1ccc(OC(F)(F)F)cc1 | 0.243 |
| CNc1ccccc1OC(F)(F)F | 0.211 |
| NCc1cccc(OC(F)(F)F)c1 | 0.192 |
| NCc1ccc(OC(F)(F)F)cc1 | 0.188 |
| CCc1cnccc1OC(F)(F)F | 0.150 |
| CCc1cc(OC(F)(F)F)ccn1 | 0.074 |
| CC(=O)Cc1ccc(C(F)(F)F)[nH]1 | 0.057 |
| FC(F)(F)[C@H]1CCCc2ncoc21 | 0.055 |
| Cc1cc(C(F)(F)F)cc(CO)n1 | 0.005 |
| NCc1cc(O)cc(C(F)(F)F)c1 | 0.000 |